# Proton affinities, computed (gas phase, 298.15 K, from a machine-learned potential, ±2 kJ/mol)

## NCc1cnccc1-c1ccccc1

ion formed: atom; proton affinity (kJ/mol)
- NCc1c[nH+]ccc1-c1ccccc1: N; 974
- [NH3+]Cc1cnccc1-c1ccccc1: N; 933

## NCc1cnccc1Br

- NCc1c[nH+]ccc1Br: N; 945
- [NH3+]Cc1cnccc1Br: N; 908

## NCc1cnccc1C(F)(F)F

- NCc1c[nH+]ccc1C(F)(F)F: N; 925
- [NH3+]Cc1cnccc1C(F)(F)F: N; 902

## NCc1cnccc1C(N)=O

- NC(=O)c1ccncc1C[NH3+]: N; 961
- NCc1c[nH+]ccc1C(N)=O: N; 934

## NCc1cnccc1C1CC1

- NCc1c[nH+]ccc1C1CC1: N; 985
- [NH3+]Cc1cnccc1C1CC1: N; 928

## NCc1cnccc1C=O

- [NH3+]Cc1cnccc1C=O: N; 940
- NCc1c[nH+]ccc1C=O: N; 932

## NCc1cnccc1CO

- NCc1c[nH+]ccc1CO: N; 957
- [NH3+]Cc1cnccc1CO: N; 938

## NCc1cnccc1Cc1ccccc1

- NCc1c[nH+]ccc1Cc1ccccc1: N; 976
- [NH3+]Cc1cnccc1Cc1ccccc1: N; 952